# Computed heats of reaction (isolated molecules, 298.15 K, machine-learned potential, ±0.02 eV)

{"reaction": "CC#CCOOC + [H][H] = CC=CCOOC", "type": "hydrogenation of the C#C bond to C=C", "reaction_enthalpy_ev": -1.761, "gibbs_energy_of_reaction_ev": -1.339, "log10_k": 22.6}
{"reaction": "CC#CCOOC + ClCl = CC#CC(Cl)OOC + Cl", "type": "chlorination of a saturated carbon", "reaction_enthalpy_ev": -1.283, "gibbs_energy_of_reaction_ev": -1.258, "log10_k": 21.3}
{"reaction": "CC#CCOOC + [H][H] = CC#CCO + CO", "type": "reduction of the peroxide with hydrogen", "reaction_enthalpy_ev": -2.927, "gibbs_energy_of_reaction_ev": -3.087, "log10_k": 52.2}
{"reaction": "CC#CCOOC + C = C#CCOOC + CC", "type": "exchange of groups with methane", "reaction_enthalpy_ev": 0.317, "gibbs_energy_of_reaction_ev": 0.329, "log10_k": -5.6}
{"reaction": "CC#CCOOC + ClCl = COOCC#CCCl + Cl", "type": "chlorination of a saturated carbon", "reaction_enthalpy_ev": -1.042, "gibbs_energy_of_reaction_ev": -0.996, "log10_k": 16.8}
{"reaction": "CCOOC + ClCl = CCOOCCl + Cl", "type": "chlorination of a saturated carbon", "reaction_enthalpy_ev": -1.383, "gibbs_energy_of_reaction_ev": -1.349, "log10_k": 22.8}
{"reaction": "CCOOC + ClCl = COOCCCl + Cl", "type": "chlorination of a saturated carbon", "reaction_enthalpy_ev": -1.206, "gibbs_energy_of_reaction_ev": -1.175, "log10_k": 19.9}
{"reaction": "CCOOC + C = CC + COOC", "type": "exchange of groups with methane", "reaction_enthalpy_ev": 0.245, "gibbs_energy_of_reaction_ev": 0.231, "log10_k": -3.9}
{"reaction": "CCOOC + [H][H] = CCO + CO", "type": "reduction of the peroxide with hydrogen", "reaction_enthalpy_ev": -2.915, "gibbs_energy_of_reaction_ev": -3.050, "log10_k": 51.6}
{"reaction": "COCCOOC + ClCl = COOCCOCCl + Cl", "type": "chlorination of a saturated carbon", "reaction_enthalpy_ev": -1.421, "gibbs_energy_of_reaction_ev": -1.379, "log10_k": 23.3}
{"reaction": "COCCOOC + [H][H] = CO + COCCO", "type": "reduction of the peroxide with hydrogen", "reaction_enthalpy_ev": -3.007, "gibbs_energy_of_reaction_ev": -3.146, "log10_k": 53.2}
{"reaction": "COCCOOC + C = CCOC + COOC", "type": "exchange of groups with methane", "reaction_enthalpy_ev": 0.189, "gibbs_energy_of_reaction_ev": 0.111, "log10_k": -1.9}
{"reaction": "COCCOOC + ClCl = COOCC(Cl)OC + Cl", "type": "chlorination of a saturated carbon", "reaction_enthalpy_ev": -1.488, "gibbs_energy_of_reaction_ev": -1.456, "log10_k": 24.6}
{"reaction": "COCCOOC + C = CCOOC + COC", "type": "exchange of groups with methane", "reaction_enthalpy_ev": 0.196, "gibbs_energy_of_reaction_ev": 0.120, "log10_k": -2.0}
{"reaction": "COCOOC + ClCl = COCOOCCl + Cl", "type": "chlorination of a saturated carbon", "reaction_enthalpy_ev": -1.318, "gibbs_energy_of_reaction_ev": -1.287, "log10_k": 21.8}
{"reaction": "COCOOC + ClCl = COOCOCCl + Cl", "type": "chlorination of a saturated carbon", "reaction_enthalpy_ev": -1.365, "gibbs_energy_of_reaction_ev": -1.345, "log10_k": 22.7}
{"reaction": "COCOOC + [H][H] = CO + COCO", "type": "reduction of the peroxide with hydrogen", "reaction_enthalpy_ev": -2.960, "gibbs_energy_of_reaction_ev": -3.115, "log10_k": 52.6}